Spiral of single atoms of C, C29, computed

Start (Å):
C -0.37 0.79 0.03
C -1.58 -0.10 0.07
C -1.24 -1.67 -0.08
C 0.14 -2.49 -0.01
C 1.80 -2.07 -0.04
C 2.95 -0.93 -0.02
C 3.21 0.60 -0.08
C 2.72 2.24 0.01
C 1.44 3.36 0.06
C -0.00 3.90 0.00
C -1.51 3.78 0.08
C -3.03 3.17 0.01
C -4.04 1.87 0.01
C -4.57 0.41 0.09
C -4.60 -1.36 0.11
C -4.18 -2.90 0.00
C -3.13 -4.12 -0.07
C -1.83 -5.13 0.04
C -0.20 -5.57 0.00
C 1.39 -5.61 -0.02
C 3.02 -4.88 0.10
C 4.32 -4.03 0.04
C 5.40 -2.84 -0.02
C 6.15 -1.29 0.05
C 6.37 0.33 -0.02
C 6.18 1.97 0.08
C 5.56 3.49 0.00
C 4.73 4.74 0.10
C 3.63 5.91 0.00

Relaxed: C29
Energy released: 66.2 eV, ±2%

Relaxed positions (Å):
C -0.82 -1.52 1.55
C 0.34 -1.09 1.23
C 1.51 -0.59 0.90
C 2.63 -0.13 0.58
C 3.73 0.55 0.20
C 3.56 1.94 0.01
C 2.85 2.93 -0.12
C 1.80 3.79 -0.23
C 0.63 4.13 -0.29
C -0.72 4.15 -0.33
C -1.88 3.74 -0.33
C -2.99 2.97 -0.30
C -3.73 1.99 -0.26
C -4.23 0.74 -0.21
C -4.34 -0.48 -0.15
C -4.09 -1.81 -0.10
C -3.53 -2.90 -0.06
C -2.59 -3.87 -0.01
C -1.53 -4.47 0.03
C -0.21 -4.75 0.07
C 1.02 -4.71 0.08
C 2.30 -4.29 0.08
C 3.36 -3.67 0.05
C 4.25 -2.65 0.01
C 4.87 -1.60 -0.05
C 4.98 -0.18 -0.06
C 6.11 0.47 -0.33
C 7.18 1.12 -0.58
C 8.26 1.79 -0.83

---

Spring of single atoms of B and N, B13N11

Start (Å):
N 2.04 1.56 0.38
N 0.71 2.41 0.75
B -0.87 2.37 0.97
B -2.17 1.29 1.30
N -2.49 -0.24 1.64
N -2.01 -1.70 2.11
B -0.47 -2.59 2.27
N 1.04 -2.20 2.74
B 2.26 -1.05 3.10
B 2.58 0.51 3.43
B 1.78 1.87 3.77
B 0.19 2.57 4.07
N -1.29 2.19 4.49
B -2.41 1.00 4.78
B -2.54 -0.66 5.06
B -1.66 -1.88 5.59
N -0.09 -2.55 5.84
B 1.50 -2.06 6.16
N 2.40 -0.71 6.57
B 2.37 0.90 6.92
N 1.43 2.04 7.21
N -0.23 2.51 7.51
N -1.57 1.82 7.88
B -2.50 0.63 8.14

Relaxed: B13N11
Energy released: 4428 kJ/mol, ±2%

Heated to 2200 K, 1.5 ps at each temperature: B13N7 and 2 N2